Conformers (computed, isolated molecules, atoms numbered as in the SMILES, hydrogens last, ±0.1 kcal/mol):

**C#CCCN=O**

| conformer | shape | ΔE (kcal/mol) |
| --- | --- | --- |
| 1 | C2-C3-C4-N5 -180°; C3-C4-N5-O6 -1° | 0.00 |
| 2 | C2-C3-C4-N5 -175°; C3-C4-N5-O6 -124° | 0.81 |
| 3 | C2-C3-C4-N5 -68°; C3-C4-N5-O6 129° | 0.86 |
| 4 | C2-C3-C4-N5 -66°; C3-C4-N5-O6 -129° | 1.76 |

11
C#CCCN=O conformer 1, 0.00 kcal/mol
C -1.954 0.404 1.637
C -1.151 0.454 0.741
C -0.155 0.482 -0.327
C 0.820 -0.672 -0.175
N 1.882 -0.741 -1.210
O 1.814 0.132 -2.042
H -2.668 0.373 2.422
H -0.647 0.425 -1.297
H 0.384 1.428 -0.307
H 1.354 -0.642 0.776
H 0.322 -1.642 -0.218

11
C#CCCN=O conformer 2, 0.81 kcal/mol
C -0.392 1.017 2.383
C -0.545 0.603 1.262
C -0.693 0.094 -0.098
C 0.661 -0.273 -0.701
N 0.441 -0.652 -2.117
O 0.858 -1.751 -2.390
H -0.271 1.382 3.372
H -1.339 -0.785 -0.090
H -1.174 0.844 -0.725
H 1.304 0.608 -0.725
H 1.150 -1.088 -0.170

11
C#CCCN=O conformer 3, 0.86 kcal/mol
C -0.600 1.342 -1.863
C 0.074 0.920 -0.958
C 0.854 0.367 0.147
C 0.220 -0.900 0.712
N -1.052 -0.534 1.385
O -1.990 -1.207 1.036
H -1.192 1.723 -2.657
H 1.862 0.136 -0.195
H 0.941 1.109 0.942
H 0.029 -1.653 -0.050
H 0.854 -1.304 1.502

11
C#CCCN=O conformer 4, 1.76 kcal/mol
C -1.320 0.568 -2.043
C -0.630 -0.033 -1.259
C 0.187 -0.763 -0.294
C 0.192 -0.124 1.092
N 0.866 1.197 1.017
O 1.729 1.334 1.850
H -1.919 1.100 -2.739
H -0.192 -1.781 -0.199
H 1.211 -0.839 -0.662
H -0.829 0.084 1.412
H 0.705 -0.744 1.826

**C=C(C)[C@H](CN(C)C)N=O**

| conformer | shape | ΔE (kcal/mol) |
| --- | --- | --- |
| 1 | C1-C2-C4-C5 -134°; C2-C4-C5-N6 51°; C4-C5-N6-C7 -172°; C2-C4-N9-O10 -132° | 0.00 |
| 2 | C1-C2-C4-C5 -129°; C2-C4-C5-N6 -179°; C4-C5-N6-C7 -70°; C2-C4-N9-O10 -118° | 0.37 |
| 3 | C1-C2-C4-C5 -136°; C2-C4-C5-N6 52°; C4-C5-N6-C7 64°; C2-C4-N9-O10 103° | 0.90 |
| 4 | C1-C2-C4-C5 27°; C2-C4-C5-N6 157°; C4-C5-N6-C7 67°; C2-C4-N9-O10 -92° | 1.35 |
| 5 | C1-C2-C4-C5 -128°; C2-C4-C5-N6 152°; C4-C5-N6-C7 -171°; C2-C4-N9-O10 -106° | 1.51 |

**C=C(C)[C@H](CN)N=O**

| conformer | shape | ΔE (kcal/mol) |
| --- | --- | --- |
| 1 | C1-C2-C4-C5 -125°; C2-C4-C5-N6 173°; C4-C5-N6-H17 64°; C2-C4-N7-O8 -138° | 0.00 |
| 2 | C1-C2-C4-C5 -123°; C2-C4-C5-N6 60°; C4-C5-N6-H17 61°; C2-C4-N7-O8 -139° | 0.25 |
| 3 | C1-C2-C4-C5 21°; C2-C4-C5-N6 177°; C4-C5-N6-H17 63°; C2-C4-N7-O8 -96° | 0.67 |
| 4 | C1-C2-C4-C5 21°; C2-C4-C5-N6 175°; C4-C5-N6-H17 -173°; C2-C4-N7-O8 -92° | 0.69 |
| 5 | C1-C2-C4-C5 -135°; C2-C4-C5-N6 54°; C4-C5-N6-H17 180°; C2-C4-N7-O8 -130° | 1.06 |

18
C=C(C)[C@H](CN)N=O conformer 1, 0.00 kcal/mol
C -2.158 0.236 0.820
C -1.129 0.284 -0.028
C -1.128 1.155 -1.249
C 0.091 -0.554 0.233
C 1.394 0.274 0.273
N 2.583 -0.446 0.682
N 0.264 -1.516 -0.885
O 0.581 -2.623 -0.516
H -3.042 0.839 0.659
H -2.140 -0.402 1.692
H -0.384 1.948 -1.164
H -2.102 1.617 -1.392
H -0.880 0.574 -2.138
H -0.008 -1.122 1.161
H 1.573 0.705 -0.712
H 1.225 1.102 0.962
H 2.815 -1.176 0.022
H 2.443 -0.894 1.578

18
C=C(C)[C@H](CN)N=O conformer 2, 0.25 kcal/mol
C -0.301 2.036 0.311
C -0.013 0.758 0.563
C -0.466 0.058 1.810
C 0.782 -0.039 -0.431
C 0.049 -1.308 -0.914
N -1.225 -1.057 -1.560
N 2.034 -0.517 0.224
O 3.001 -0.437 -0.494
H 0.041 2.521 -0.593
H -0.881 2.628 1.007
H 0.379 -0.407 2.318
H -0.944 0.758 2.491
H -1.179 -0.737 1.582
H 1.062 0.571 -1.293
H -0.108 -1.976 -0.068
H 0.701 -1.827 -1.616
H -1.094 -0.492 -2.389
H -1.837 -0.531 -0.949

18
C=C(C)[C@H](CN)N=O conformer 3, 0.67 kcal/mol
C 0.086 -1.118 -1.678
C -0.575 -0.686 -0.602
C -1.960 -1.150 -0.266
C 0.041 0.269 0.392
C 1.212 1.101 -0.111
N 1.743 2.052 0.854
N 0.567 -0.597 1.502
O -0.188 -0.702 2.437
H 1.088 -0.792 -1.913
H -0.378 -1.816 -2.362
H -2.652 -0.307 -0.252
H -2.315 -1.881 -0.989
H -1.989 -1.599 0.728
H -0.737 0.907 0.822
H 0.899 1.638 -1.005
H 2.024 0.435 -0.402
H 2.115 1.572 1.662
H 1.018 2.675 1.183

18
C=C(C)[C@H](CN)N=O conformer 4, 0.69 kcal/mol
C 0.817 -1.734 -0.551
C 0.173 -0.614 -0.886
C -0.264 -0.328 -2.291
C -0.210 0.437 0.127
C 0.566 0.427 1.428
N 0.154 1.570 2.240
N -1.645 0.144 0.481
O -2.443 0.748 -0.191
H 1.122 -1.946 0.463
H 1.062 -2.469 -1.305
H 0.215 0.578 -2.663
H -0.016 -1.154 -2.953
H -1.341 -0.156 -2.335
H -0.183 1.430 -0.325
H 1.626 0.526 1.200
H 0.416 -0.536 1.925
H 0.740 1.645 3.059
H -0.791 1.433 2.577

**C=C(C)[C@H](COC(C)=O)N=O**

| conformer | shape | ΔE (kcal/mol) |
| --- | --- | --- |
| 1 | C1-C2-C4-C5 -126°; C2-C4-C5-O6 178°; C4-C5-O6-C7 -80°; C5-O6-C7-C8 176°; C2-C4-N10-O11 -130° | 0.00 |
| 2 | C1-C2-C4-C5 -132°; C2-C4-C5-O6 175°; C4-C5-O6-C7 179°; C5-O6-C7-C8 -179°; C2-C4-N10-O11 -114° | 0.25 |
| 3 | C1-C2-C4-C5 86°; C2-C4-C5-O6 167°; C4-C5-O6-C7 -79°; C5-O6-C7-C8 -180°; C2-C4-N10-O11 108° | 0.39 |
| 4 | C1-C2-C4-C5 -129°; C2-C4-C5-O6 44°; C4-C5-O6-C7 73°; C5-O6-C7-C8 -177°; C2-C4-N10-O11 -125° | 0.51 |
| 5 | C1-C2-C4-C5 20°; C2-C4-C5-O6 169°; C4-C5-O6-C7 176°; C5-O6-C7-C8 -178°; C2-C4-N10-O11 117° | 1.09 |

**C=C(C)[C@H](CP(C)C)N=O**

| conformer | shape | ΔE (kcal/mol) |
| --- | --- | --- |
| 1 | C1-C2-C4-C5 -132°; C2-C4-C5-P6 55°; C4-C5-P6-C7 67°; C2-C4-N9-O10 -129° | 0.00 |
| 2 | C1-C2-C4-C5 -123°; C2-C4-C5-P6 70°; C4-C5-P6-C7 -89°; C2-C4-N9-O10 -132° | 0.58 |
| 3 | C1-C2-C4-C5 -130°; C2-C4-C5-P6 171°; C4-C5-P6-C7 -75°; C2-C4-N9-O10 -118° | 1.44 |
| 4 | C1-C2-C4-C5 20°; C2-C4-C5-P6 173°; C4-C5-P6-C7 -80°; C2-C4-N9-O10 -95° | 1.50 |
| 5 | C1-C2-C4-C5 -133°; C2-C4-C5-P6 72°; C4-C5-P6-C7 36°; C2-C4-N9-O10 -132° | 1.80 |

**C=C(C)[C@H](C[S@@](C)=O)N=O**

| conformer | shape | ΔE (kcal/mol) |
| --- | --- | --- |
| 1 | C1-C2-C4-C5 22°; C2-C4-C5-S6 170°; C4-C5-S6-C7 -178°; C2-C4-N9-O10 -91° | 0.00 |
| 2 | C1-C2-C4-C5 -136°; C2-C4-C5-S6 66°; C4-C5-S6-C7 170°; C2-C4-N9-O10 111° | 0.41 |
| 3 | C1-C2-C4-C5 -132°; C2-C4-C5-S6 52°; C4-C5-S6-C7 63°; C2-C4-N9-O10 -125° | 0.43 |
| 4 | C1-C2-C4-C5 -135°; C2-C4-C5-S6 88°; C4-C5-S6-C7 -76°; C2-C4-N9-O10 111° | 0.43 |
| 5 | C1-C2-C4-C5 -130°; C2-C4-C5-S6 167°; C4-C5-S6-C7 -176°; C2-C4-N9-O10 -111° | 0.46 |